Bonds broken and formed, calculated (gas phase, 298.15 K, bond dissociation enthalpies in kJ/mol, ±2 kJ/mol)

CC(=O)Nn1ccnn1 + Cl → CC(=O)Cl + Nn1ccnn1: ΔH 34 kJ/mol
  broken: C-N in CC(=O)Nn1ccnn1 321, Cl-H in Cl 431
  formed: C-Cl in CC(=O)Cl 352, N-H in Nn1ccnn1 366

CCn1ccnn1 + Cl → ClCCn1ccnn1 + [H][H]: ΔH 71 kJ/mol
  broken: C-H in CCn1ccnn1 429, Cl-H in Cl 431
  formed: C-Cl in ClCCn1ccnn1 354, H-H in [H][H] 435

Clc1ccc(-c2cnn[nH]2)cc1 + CCl → C + Clc1ccc(-c2cnn[nH]2)cc1Cl: ΔH -11 kJ/mol
  broken: H-C in Clc1ccc(-c2cnn[nH]2)cc1 480, C-Cl in CCl 350
  formed: H-C in C 438, C-Cl in Clc1ccc(-c2cnn[nH]2)cc1Cl 403